# Acidities of NCN1CCC(F)C1, calculated (isolated molecules, 298.15 K, machine-learned potential, ±0.02 eV)

| ion formed | atom | deprotonation enthalpy (eV) |
| --- | --- | --- |
| [NH-]CN1CCC(F)C1 | N | 16.766 |